Isomers (computed, isolated molecules, 298.15 K)

C15H27NS (±0.7 kcal/mol):

isomer: ΔH relative to the lowest isomer listed (kcal/mol)
CC(C)(C)N1CC[C@@H]1C[C@@H]1CS[C@H]2CC[C@H]2C1: 45.1
C1CCC[C@@]23SCCC[C@@H]2CNCC[C@@H]3CC1: 21.6
CC(C)(C)[C@@H]1CC[C@@H]2[C@H](CS[C@@H]3CCN[C@H]23)C1: 0.0
C1CC[C@@H]2[C@@H]3CNCC[C@H]3CCCS[C@@H]2CC1: 17.6
CC[C@@]12CCCC[C@H]1CS[C@H](NC1CCC1)C2: 22.1
C1CCC[C@@H]2N[C@@H]3CCCS[C@H]3CC[C@@H]2CC1: 12.7

C8H13NO2 (±0.2 kcal/mol):

NCCOC(=O)/C=C\C1CC1: 0.7
NCCOC(=O)/C=C/C1CC1: 0.0

C6H11BO3S (±0.2 kcal/mol):

C=C[C@@H](O/C=C/B(O)O)SC: 3.0
C=C[C@@H](O/C=C\B(O)O)SC: 0.0

C6H7FO4 (±0.2 kcal/mol):

CC(=O)O[C@@H](O)/C=C/C(=O)F: 0.0
CC(=O)O[C@@H](O)/C=C\C(=O)F: 1.9

C11H14N2O2 (±0.7 kcal/mol):

CC(=O)NC/C(O)=C/c1ccc(N)cc1: 0.0
C/C(=C\c1ccc([N+](=O)[O-])cc1)N(C)C: 86.8
COC(CC#N)(Cc1ccncc1)OC: 33.5
CN(C)/C=C/Cc1ccc([N+](=O)[O-])cc1: 89.4
Cc1ccc(/C=C/N(C)C[N+](=O)[O-])cc1: 83.0
CN(/C=C/c1ccc(N)cc1)CC(=O)O: 12.3
COC(CC#N)(OC)c1ccc(N)cc1: 27.0
COC(C#N)(Cc1ccc(N)cc1)OC: 33.5

C11H13BrO2 (±0.6 kcal/mol):

O=C(CCc1ccccc1)C[C@@H](O)Br: 0.0
Cc1ccc([C@@H](O)CC(=O)CBr)cc1: 3.8

C9H14O3Si (±0.2 kcal/mol):

O[C@H](COc1ccccc1)[C@@H](O)[SiH3]: 0.0
O[C@@H]([SiH3])[C@@H](O)COc1ccccc1: 0.3

C6H10OS (±0.4 kcal/mol):

C=COCC(=C)SC: 32.6
C=CCS/C=C/OC: 33.7
C=C(C)C(=O)CSC: 7.0
C=C(/C=C/S)COC: 30.5
OCC(=S)C1CCC1: 23.9
CC(=O)CCC(C)=S: 0.0
CCC#CC[S@@](C)=O: 46.4
COCC(=S)C1CC1: 36.4
CSCC(=O)C1CC1: 13.7
COCC#CCSC: 50.1
O=C(S)CC1CCC1: 7.4
C=C(S)/C=C/COC: 31.2